A distorted molecule: calculated positions (Å) and forces (eV/Å, ±0.009); atoms in the order of the SMILES, hydrogens last

COCCN(C)/C=C\c1ccc(F)cc1

Energy above the relaxed shape: 0.259 eV

31
positions, forces
C -1.668 -3.023 0.359 -0.012 -0.011 0.017
O -1.905 -1.658 0.618 0.031 -0.142 -0.051
C -1.628 -1.326 1.959 -0.810 0.594 -0.101
C -1.900 0.190 2.116 5.834 -1.423 1.793
N -0.932 0.958 1.315 -0.972 -0.039 -0.144
C -1.391 1.360 0.005 0.125 0.066 -0.054
C 0.384 1.036 1.703 -0.309 -0.148 0.247
C 1.504 1.153 0.958 0.040 -0.013 -0.073
C 1.669 0.938 -0.486 0.004 0.014 0.043
C 1.024 -0.112 -1.150 -0.019 -0.019 -0.021
C 1.230 -0.344 -2.506 0.005 0.010 0.012
C 2.103 0.479 -3.194 -0.015 -0.012 0.014
F 2.309 0.258 -4.506 0.002 0.005 -0.006
C 2.779 1.513 -2.574 0.001 0.001 0.013
C 2.559 1.732 -1.219 -0.006 -0.034 -0.031
H -1.895 -3.199 -0.689 0.000 -0.009 -0.012
H -0.622 -3.283 0.551 0.005 -0.002 -0.003
H -2.306 -3.661 0.978 0.011 0.015 -0.012
H -0.593 -1.597 2.206 -0.024 0.291 0.044
H -2.295 -1.876 2.637 0.013 -0.104 -0.012
H -2.847 0.434 1.891 -3.294 0.911 -0.871
H -1.644 0.412 3.188 -0.599 -0.041 -0.720
H -1.408 0.547 -0.723 -0.003 0.011 -0.002
H -2.403 1.753 0.103 0.006 0.014 -0.012
H -0.741 2.148 -0.368 -0.006 0.025 -0.040
H 0.497 1.052 2.784 -0.003 -0.001 -0.009
H 2.406 1.392 1.506 -0.028 0.010 -0.001
H 0.362 -0.764 -0.594 0.009 0.008 -0.006
H 0.735 -1.152 -3.023 0.006 0.001 0.000
H 3.459 2.128 -3.144 0.008 0.006 -0.008
H 3.081 2.537 -0.721 0.003 0.017 0.005